Calculated reaction enthalpies from bond strengths (isolated molecules, 298.15 K, bond dissociation enthalpies in kJ/mol, ±2 kJ/mol)

CC(=O)CN(C)C(=O)CF + [H][H] → CNCC(C)=O + O=CCF
Broken: N-C in CC(=O)CN(C)C(=O)CF 385.2, H-H in [H][H] 435.4
Formed: N-H in CNCC(C)=O 398.0, C-H in O=CCF 376.6
ΔH = 820.6 - 774.6 = 46.0 kJ/mol